# Reaction enthalpies from bond strengths, calculated (gas phase, 298.15 K, bond dissociation enthalpies in kcal/mol, ±0.5 kcal/mol)

CC(N)(C#N)C(=O)O + CCl → CC(=O)O + CC(N)(Cl)C#N; broken C-C in CC(N)(C#N)C(=O)O 71.0, C-Cl in CCl 83.6; formed C-C in CC(=O)O 93.8, C-Cl in CC(N)(Cl)C#N 67.1; ΔH 154.6 - 160.9 = -6.3 kcal/mol

COC(=O)CN=CCC(C)=O + OO → COC(=O)CN=CCC(=O)O + CO; broken C-C in COC(=O)CN=CCC(C)=O 85.7, O-O in OO 50.1; formed C-O in COC(=O)CN=CCC(=O)O 110.1, C-O in CO 91.8; ΔH 135.8 - 201.9 = -66.1 kcal/mol